Distorted molecules, computed positions (Å) and forces (kcal/mol/Å, ±0.2). Atoms in the order of the SMILES, hydrogens last

**C/N=C(\Cc1ccncc1)c1ccco1**

Energy above the relaxed shape: 35.7 kcal/mol

atom x y z Fx Fy Fz
C1 -1.804 2.159 -1.336 -3.9 -87.2 20.1
N2 -0.910 1.091 -1.830 -22.9 21.8 -5.0
C3 0.048 0.706 -1.102 9.9 2.3 28.7
C4 0.409 1.219 0.316 29.8 -49.5 -36.1
C5 -0.176 0.317 1.417 124.1 114.0 -5.0
C6 0.492 0.425 2.665 -85.5 -52.0 -59.2
C7 -0.119 -0.336 3.582 23.3 -17.5 147.9
N8 -1.225 -1.086 3.604 -27.9 4.5 -88.8
C9 -1.796 -1.088 2.341 5.2 -21.7 43.6
C10 -1.258 -0.372 1.262 -90.5 -73.0 18.2
C11 0.860 -0.359 -1.638 10.5 3.2 0.0
C12 0.820 -1.065 -2.777 10.0 -15.4 -5.7
C13 1.890 -1.986 -2.779 20.2 -44.3 -28.1
C14 2.525 -1.765 -1.597 9.7 -6.2 -7.0
O15 1.937 -0.758 -0.934 8.7 -0.1 31.0
H16 -2.768 1.944 -1.729 -19.1 -0.2 -8.3
H17 -1.489 3.048 -1.670 26.9 76.9 -31.6
H18 -1.885 2.190 -0.266 -1.0 0.0 14.6
H19 1.547 1.185 0.360 -34.8 7.0 4.8
H20 0.046 2.212 0.327 -3.8 24.1 15.0
H21 1.355 0.906 2.864 57.6 37.2 7.5
H22 0.300 -0.365 4.655 -2.3 7.1 -38.7
H23 -2.661 -1.759 2.200 9.9 14.4 3.1
H24 -1.778 -0.496 0.356 -6.9 4.6 -27.1
H25 0.125 -0.970 -3.523 -36.4 7.5 -34.6
H26 2.155 -2.796 -3.580 -14.0 43.5 41.8
H27 3.364 -2.209 -1.100 3.1 -1.1 -1.1

Bond to hydrogen, length, relaxed length, force on H away from its neighbour:
C1–H16 1.063 1.088 20.4
C1–H17 1.001 1.092 87.3
C1–H18 1.074 1.092 14.6
C4–H19 1.139 1.089 -34.8
C4–H20 1.057 1.090 24.1
C6–H21 1.008 1.081 68.6
C7–H22 1.152 1.082 -37.1
C9–H23 1.104 1.082 -16.9
C10–H24 1.052 1.083 26.2
C12–H25 1.024 1.074 50.6
C13–H26 1.170 1.076 -61.9
C14–H27 1.071 1.074 2.4

**CO[C@@H](O)CCC#N**

Energy above the relaxed shape: 15.2 kcal/mol

atom x y z Fx Fy Fz
C1 -1.394 1.818 0.811 -5.6 -0.4 2.0
O2 -0.981 0.607 0.200 19.1 24.0 -24.1
C3 0.288 0.812 -0.473 -3.0 -199.7 146.8
O4 1.297 0.951 0.542 -2.6 28.5 -24.3
C5 0.490 -0.564 -1.209 0.1 30.2 -12.5
C6 0.098 -1.849 -0.474 -1.0 9.3 5.4
C7 0.856 -2.040 0.763 0.0 0.5 0.7
N8 1.468 -2.132 1.740 -0.1 -0.2 -0.3
H9 -1.471 2.615 0.068 -1.3 0.7 0.8
H10 -0.695 2.122 1.588 0.6 0.2 0.7
H11 -2.371 1.633 1.246 -0.1 1.1 0.3
H12 0.316 1.577 -1.056 3.4 113.8 -80.5
H13 1.379 0.191 1.130 -10.1 -3.2 -9.3
H14 1.533 -0.603 -1.517 0.2 -1.6 -1.2
H15 -0.125 -0.500 -2.104 0.4 -4.5 -3.7
H16 -0.958 -1.821 -0.217 -0.6 -0.3 0.3
H17 0.272 -2.711 -1.115 0.6 1.4 -1.1

Bond to hydrogen, length, relaxed length, force on H away from its neighbour:
C1–H9 1.092 1.092 0.1
C1–H10 1.088 1.088 0.9
C1–H11 1.085 1.085 0.0
C3–H12 0.962 1.094 139.3
O4–H13 0.964 0.964 -4.0
C5–H14 1.088 1.088 0.6
C5–H15 1.088 1.088 2.6
C6–H16 1.087 1.087 0.6
C6–H17 1.088 1.088 -0.4

**C=C[C@@H](CC(=O)O)S/C=C\C1CCC1**

Energy above the relaxed shape: 38.9 kcal/mol

atom x y z Fx Fy Fz
C1 2.800 -2.670 -1.255 16.7 -15.8 -38.2
C2 1.655 -3.038 -0.748 -30.1 28.1 60.3
C3 0.960 -2.257 0.419 21.2 -15.1 -37.4
C4 1.852 -1.161 0.995 -0.6 -51.1 76.2
C5 1.176 -0.691 2.383 128.7 73.0 -172.3
O6 0.562 -1.312 3.081 -112.4 -121.2 121.6
O7 1.471 0.576 2.603 61.0 10.3 -85.5
S8 -0.659 -1.646 -0.184 4.9 -3.1 14.7
C9 -0.066 -0.551 -1.370 -22.1 43.8 -35.4
C10 -0.683 0.628 -1.678 -32.7 -32.2 75.3
C11 -1.844 1.206 -0.788 46.1 -26.9 -49.1
C12 -2.351 2.582 -1.188 -82.7 -3.0 -37.5
C13 -2.503 2.896 0.309 -26.0 13.9 -4.2
C14 -1.517 1.806 0.533 97.2 27.7 40.5
H15 3.334 -1.800 -1.009 9.6 22.6 13.4
H16 3.229 -3.222 -2.079 1.2 -4.8 0.0
H17 1.141 -3.918 -1.030 -8.9 -16.8 -11.4
H18 0.670 -2.970 1.179 1.8 -2.0 6.8
H19 1.998 -0.358 0.351 2.2 33.4 -23.2
H20 2.895 -1.602 1.259 -40.0 15.9 -7.7
H21 1.012 0.781 3.336 -54.1 36.5 97.9
H22 0.691 -0.908 -2.040 11.6 -5.3 -1.3
H23 -0.410 1.265 -2.456 17.6 13.2 -30.5
H24 -2.614 0.448 -0.653 -6.1 4.9 -4.9
H25 -3.325 2.573 -1.842 38.9 4.6 26.8
H26 -1.640 3.201 -1.706 12.8 2.7 0.1
H27 -2.318 3.901 0.640 8.2 7.8 4.1
H28 -3.474 2.610 0.700 -6.8 -1.1 -4.8
H29 -0.431 2.279 0.628 -43.2 -21.3 -18.8
H30 -1.517 1.194 1.392 -13.7 -18.7 24.5

Bond to hydrogen, length, relaxed length, force on H away from its neighbour:
C1–H15 1.050 1.081 26.7
C1–H16 1.081 1.080 2.9
C2–H17 1.057 1.083 21.3
C3–H18 1.082 1.091 5.6
C4–H19 1.040 1.090 40.5
C4–H20 1.163 1.094 -43.7
O7–H21 0.889 0.966 117.1
C9–H22 1.072 1.083 10.8
C10–H23 1.042 1.085 35.5
C11–H24 1.089 1.091 0.3
C12–H25 1.173 1.088 -47.3
C12–H26 1.076 1.090 10.0
C13–H27 1.074 1.087 10.0
C13–H28 1.085 1.090 4.6
C14–H29 1.188 1.091 -49.5
C14–H30 1.055 1.087 30.8

**CC(=O)CC(=O)C(=O)CN**

Energy above the relaxed shape: 12.3 kcal/mol

atom x y z Fx Fy Fz
C1 0.509 1.656 2.600 16.6 -24.5 73.1
C2 0.118 1.280 1.275 -63.8 -12.6 -31.0
O3 -1.074 1.073 1.040 19.7 -1.4 -4.9
C4 1.103 1.218 0.151 21.4 -54.1 41.0
C5 0.503 0.567 -1.044 11.5 -27.0 42.4
O6 0.452 1.061 -2.108 -5.1 39.4 -68.2
C7 0.079 -0.866 -0.889 -23.5 -7.3 -8.0
O8 0.531 -1.498 0.022 10.9 -19.5 16.9
C9 -0.979 -1.380 -1.864 15.7 -20.1 2.4
N10 -1.482 -2.747 -1.609 7.5 33.5 -34.5
H11 -0.322 1.787 3.324 7.7 -2.7 -20.5
H12 1.100 2.522 2.599 18.2 34.1 -2.7
H13 1.200 0.907 3.067 -12.3 6.3 -12.8
H14 1.405 2.182 -0.065 17.1 46.3 -14.6
H15 2.001 0.629 0.532 -22.6 15.3 -15.6
H16 -0.637 -1.203 -2.908 -4.1 -11.3 15.8
H17 -1.768 -0.684 -1.725 -23.3 14.3 0.4
H18 -1.888 -2.841 -0.713 -9.3 5.6 23.1
H19 -0.733 -3.394 -1.637 17.8 -14.4 -2.3

Bond to hydrogen, length, relaxed length, force on H away from its neighbour:
C1–H11 1.110 1.084 -19.5
C1–H12 1.048 1.090 38.4
C1–H13 1.121 1.090 -17.1
C4–H14 1.033 1.091 51.3
C4–H15 1.140 1.091 -30.9
C9–H16 1.113 1.092 -17.9
C9–H17 1.061 1.092 26.8
N10–H18 0.988 1.011 24.2
N10–H19 0.990 1.012 22.9

**COC[C@@H]1C[C@H]1C1CC1**

Energy above the relaxed shape: 27.0 kcal/mol

atom x y z Fx Fy Fz
C1 0.296 2.375 3.232 0.6 0.6 -1.1
O2 0.102 1.175 2.523 -0.6 -2.7 -1.8
C3 0.054 1.403 1.130 -0.2 5.7 -7.5
C4 -0.216 0.115 0.427 -37.0 -12.6 45.5
C5 0.922 -0.827 0.157 6.3 -47.8 32.9
C6 0.163 -0.241 -0.899 114.6 166.0 -92.0
C7 -0.564 -0.761 -1.999 -37.0 -42.1 -18.7
C8 -1.101 -2.145 -1.776 -10.7 -9.8 -12.3
C9 -0.012 -1.916 -2.789 1.6 0.5 5.9
H10 0.326 2.127 4.289 -0.1 -0.3 0.2
H11 1.240 2.854 2.950 -0.3 -0.2 0.0
H12 -0.520 3.080 3.049 0.0 0.0 0.1
H13 1.010 1.822 0.787 -0.4 -0.5 -0.8
H14 -0.729 2.139 0.905 0.0 0.2 0.2
H15 -1.171 -0.343 0.653 0.1 -2.2 15.1
H16 1.907 -0.509 0.469 0.1 1.9 -10.1
H17 0.738 -1.886 0.251 1.9 -3.2 14.6
H18 0.876 0.738 -1.375 -42.0 -56.5 26.1
H19 -1.224 -0.098 -2.542 2.7 3.1 4.0
H20 -0.840 -2.661 -0.865 0.0 1.2 0.7
H21 -2.094 -2.358 -2.142 0.2 -2.6 -0.7
H22 0.980 -2.250 -2.524 0.6 -0.3 -0.6
H23 -0.261 -1.995 -3.835 -0.4 1.6 0.4

Bond to hydrogen, length, relaxed length, force on H away from its neighbour:
C1–H10 1.086 1.086 0.3
C1–H11 1.095 1.095 -0.3
C1–H12 1.094 1.094 0.0
C3–H13 1.099 1.099 -0.3
C3–H14 1.098 1.098 0.1
C4–H15 1.083 1.083 4.0
C5–H16 1.081 1.081 -2.3
C5–H17 1.079 1.079 4.1
C6–H18 1.301 1.084 -75.1
C7–H19 1.082 1.082 -1.8
C8–H20 1.079 1.079 0.0
C8–H21 1.080 1.080 0.6
C9–H22 1.080 1.080 0.5
C9–H23 1.078 1.078 -0.4

**C=C[C@@H](O/C=C/Br)c1ccc(C(F)(F)F)cc1**

Energy above the relaxed shape: 39.8 kcal/mol

atom x y z Fx Fy Fz
C1 -2.594 1.605 -1.107 198.8 -41.7 20.8
C2 -1.300 2.131 -1.408 -133.6 19.9 -4.5
C3 -0.015 1.546 -1.151 34.2 -0.4 -2.6
O4 0.713 2.554 -0.448 12.5 0.8 0.1
C5 2.064 2.386 -0.364 -15.2 -55.3 -34.9
C6 2.772 1.333 -0.827 19.3 17.6 16.9
Br7 4.713 1.284 -0.621 -25.7 5.0 -1.7
C8 -0.098 0.308 -0.377 -2.8 22.9 100.1
C9 -0.172 -0.880 -0.931 -3.5 -143.9 -49.7
C10 -0.273 -2.197 -0.183 15.2 141.4 -5.3
C11 -0.279 -2.063 1.187 -39.3 -33.1 -36.9
C12 -0.538 -3.336 1.915 -14.2 36.1 39.9
F13 0.113 -4.308 1.389 17.4 -48.0 -25.3
F14 -1.829 -3.715 2.090 7.0 7.6 -19.8
F15 -0.092 -3.166 3.145 13.7 -5.1 38.1
C16 -0.311 -0.844 1.825 10.8 63.6 4.9
C17 -0.180 0.369 1.076 -0.6 -54.9 -13.6
H18 -3.375 2.136 -1.331 -100.5 62.5 -26.7
H19 -2.630 0.668 -0.544 -8.2 6.5 -9.9
H20 -1.290 3.157 -1.849 2.9 -23.5 4.9
H21 0.518 1.328 -2.085 -1.0 3.6 -2.5
H22 2.501 3.216 0.048 25.2 39.5 22.8
H23 2.434 0.403 -1.227 -8.3 -3.0 -3.6
H24 -0.134 -1.003 -2.046 -0.4 7.5 24.7
H25 -0.248 -3.096 -0.678 -2.3 -41.7 -24.5
H26 -0.370 -0.831 2.929 0.7 4.3 -20.1
H27 -0.096 1.312 1.560 -2.2 11.7 8.5

Bond to hydrogen, length, relaxed length, force on H away from its neighbour:
C1–H18 0.971 1.080 121.2
C1–H19 1.094 1.082 -10.4
C2–H20 1.117 1.083 -23.5
C3–H21 1.097 1.098 0.9
C5–H22 1.025 1.080 51.9
C6–H23 1.067 1.075 6.6
C9–H24 1.122 1.082 -25.4
C10–H25 1.027 1.080 48.3
C16–H26 1.106 1.080 -20.1
C17–H27 1.063 1.080 14.1